Computed effects of one substituent (isolated molecules, 298.15 K, ±0.03 eV):

Bond dissociation enthalpy

| substituent | molecule | product | bond dissociation enthalpy (eV) |
| --- | --- | --- | --- |
| allyl | C=CCc1ccc(-c2ccc(OC)cc2)s1 | C=CCc1c[c]c(-c2ccc(OC)cc2)s1 + [H] | 4.976 |
| H | 2-(4-methoxyphenyl)thiophene, COc1ccc(-c2cccs2)cc1 | COc1ccc(-c2[c]ccs2)cc1 + [H] | 4.988 |
| propynyl | CC#Cc1ccc(-c2ccc(OC)cc2)s1 | CC#Cc1c[c]c(-c2ccc(OC)cc2)s1 + [H] | 4.989 |
| 2-oxopropyl | COc1ccc(-c2ccc(CC(C)=O)s2)cc1 | COc1ccc(-c2[c]cc(CC(C)=O)s2)cc1 + [H] | 4.986 |
| fluoromethyl | COc1ccc(-c2ccc(CF)s2)cc1 | COc1ccc(-c2[c]cc(CF)s2)cc1 + [H] | 4.998 |
| propargyl | C#CCc1ccc(-c2ccc(OC)cc2)s1 | C#CCc1c[c]c(-c2ccc(OC)cc2)s1 + [H] | 4.983 |

| substituent | molecule | product | bond dissociation enthalpy (eV) |
| --- | --- | --- | --- |
| mercapto | Sc1ccc(Cc2ccccc2)s1 | Sc1c[c]c(Cc2ccccc2)s1 + [H] | 4.993 |
| methoxycarbonyl | COC(=O)c1ccc(Cc2ccccc2)s1 | COC(=O)c1c[c]c(Cc2ccccc2)s1 + [H] | 5.026 |
| carboxy | O=C(O)c1ccc(Cc2ccccc2)s1 | O=C(O)c1c[c]c(Cc2ccccc2)s1 + [H] | 5.022 |
| methylthio | CSc1ccc(Cc2ccccc2)s1 | CSc1c[c]c(Cc2ccccc2)s1 + [H] | 4.987 |
| hydroxy | Oc1ccc(Cc2ccccc2)s1 | Oc1c[c]c(Cc2ccccc2)s1 + [H] | 4.986 |
| H | 2-benzylthiophene, c1ccc(Cc2cccs2)cc1 | [c]1ccsc1Cc1ccccc1 + [H] | 4.998 |
| formyl | O=Cc1ccc(Cc2ccccc2)s1 | O=Cc1c[c]c(Cc2ccccc2)s1 + [H] | 5.026 |
| vinyl | C=Cc1ccc(Cc2ccccc2)s1 | C=Cc1c[c]c(Cc2ccccc2)s1 + [H] | 5.003 |
| cyano | N#Cc1ccc(Cc2ccccc2)s1 | N#Cc1c[c]c(Cc2ccccc2)s1 + [H] | 5.039 |
| ethynyl | C#Cc1ccc(Cc2ccccc2)s1 | C#Cc1c[c]c(Cc2ccccc2)s1 + [H] | 5.015 |
| amino | Nc1ccc(Cc2ccccc2)s1 | Nc1c[c]c(Cc2ccccc2)s1 + [H] | 4.981 |
| 2-oxopropyl | CC(=O)Cc1ccc(Cc2ccccc2)s1 | CC(=O)Cc1c[c]c(Cc2ccccc2)s1 + [H] | 4.994 |
| nitro | O=[N+]([O-])c1ccc(Cc2ccccc2)s1 | O=[N+]([O-])c1c[c]c(Cc2ccccc2)s1 + [H] | 5.031 |
| ethyl | CCc1ccc(Cc2ccccc2)s1 | CCc1c[c]c(Cc2ccccc2)s1 + [H] | 4.991 |
| trifluoromethyl | FC(F)(F)c1ccc(Cc2ccccc2)s1 | FC(F)(F)c1c[c]c(Cc2ccccc2)s1 + [H] | 5.035 |
| methyl | Cc1ccc(Cc2ccccc2)s1 | Cc1c[c]c(Cc2ccccc2)s1 + [H] | 4.991 |

Deprotonation enthalpy

| substituent | molecule | product | deprotonation enthalpy (eV) |
| --- | --- | --- | --- |
| ethyl | CCc1c[nH]c2cc(C(C)C)ccc12 | CCc1c[n-]c2cc(C(C)C)ccc12 | 15.177 |
| vinyl | C=Cc1c[nH]c2cc(C(C)C)ccc12 | C=Cc1c[n-]c2cc(C(C)C)ccc12 | 14.898 |
| H | CC(C)c1ccc2cc[nH]c2c1 | CC(C)c1ccc2cc[n-]c2c1 | 15.164 |
| hydroxymethyl | CC(C)c1ccc2c(CO)c[nH]c2c1 | CC(C)c1ccc2c(CO)c[n-]c2c1 | 14.932 |
| fluoro | CC(C)c1ccc2c(F)c[nH]c2c1 | CC(C)c1ccc2c(F)c[n-]c2c1 | 14.982 |
| carboxy | CC(C)c1ccc2c(C(=O)O)c[nH]c2c1 | CC(C)c1ccc2c(C(=O)O)c[n-]c2c1 | 14.593 |
| methylsulfonyl | CC(C)c1ccc2c(S(C)(=O)=O)c[nH]c2c1 | CC(C)c1ccc2c(S(C)(=O)=O)c[n-]c2c1 | 14.392 |
| mercapto | CC(C)c1ccc2c(S)c[nH]c2c1 | CC(C)c1ccc2c(S)c[n-]c2c1 | 14.853 |
| tert-butyl | CC(C)c1ccc2c(C(C)(C)C)c[nH]c2c1 | CC(C)c1ccc2c(C(C)(C)C)c[n-]c2c1 | 15.137 |
| phenyl | CC(C)c1ccc2c(-c3ccccc3)c[nH]c2c1 | CC(C)c1ccc2c(-c3ccccc3)c[n-]c2c1 | 14.868 |
| formyl | CC(C)c1ccc2c(C=O)c[nH]c2c1 | CC(C)c1ccc2c(C=O)c[n-]c2c1 | 14.514 |
| carbamoyl | CC(C)c1ccc2c(C(N)=O)c[nH]c2c1 | CC(C)c1ccc2c(C(N)=O)c[n-]c2c1 | 14.662 |
| nitro | CC(C)c1ccc2c([N+](=O)[O-])c[nH]c2c1 | CC(C)c1ccc2c([N+](=O)[O-])c[n-]c2c1 | 14.231 |
| amino | CC(C)c1ccc2c(N)c[nH]c2c1 | CC(C)c1ccc2c(N)c[n-]c2c1 | 15.235 |
| aminomethyl | CC(C)c1ccc2c(CN)c[nH]c2c1 | CC(C)c1ccc2c(CN)c[n-]c2c1 | 15.042 |
| methoxy | COc1c[nH]c2cc(C(C)C)ccc12 | COc1c[n-]c2cc(C(C)C)ccc12 | 15.190 |
| hydroxy | CC(C)c1ccc2c(O)c[nH]c2c1 | CC(C)c1ccc2c(O)c[n-]c2c1 | 15.148 |
| chloro | CC(C)c1ccc2c(Cl)c[nH]c2c1 | CC(C)c1ccc2c(Cl)c[n-]c2c1 | 14.842 |
| acetoxy | CC(=O)Oc1c[nH]c2cc(C(C)C)ccc12 | CC(=O)Oc1c[n-]c2cc(C(C)C)ccc12 | 14.886 |
| isopropyl | CC(C)c1ccc2c(C(C)C)c[nH]c2c1 | CC(C)c1ccc2c(C(C)C)c[n-]c2c1 | 15.164 |